Vibrations of COC/C=N\Cc1ccco1, C8H11NO2 (computed, gas phase, harmonic):

Vibrational wavenumbers, cm⁻¹: 18, 59, 73, 77, 109, 169, 222, 235, 260, 390, 441, 472, 589, 611, 626, 741, 775, 791, 829, 880, 898, 962, 996, 1003, 1012, 1025, 1062, 1094, 1106, 1167, 1180, 1189, 1237, 1241, 1248, 1252, 1266, 1357, 1376, 1415, 1434, 1473, 1478, 1498, 1501, 1519, 1555, 1653, 1719, 2960, 2987, 2991, 2999, 3026, 3056, 3132, 3148, 3261, 3283, 3293
Zero-point energy: 4.923 eV
Entropy at 298.15 K (vibrations below 60 cm^-1 counted as 60): 443.2 J/(mol K)
Rotational constants (GHz): 4.597, 0.376, 0.350